Calculated bond dissociation enthalpy by substituent (gas phase, 298.15 K, machine-learned potential, ±2 kJ/mol)

substituent	molecule	product	bond dissociation enthalpy (kJ/mol)
vinyl	C=CCSSCCC#N	C=CCS[S] + [CH2]CC#N	253.9
4-methylphenyl	Cc1ccc(CSSCCC#N)cc1	Cc1ccc(CS[S])cc1 + [CH2]CC#N	263.8
4-fluorophenyl	N#CCCSSCc1ccc(F)cc1	[CH2]CC#N + Fc1ccc(CS[S])cc1	256.1
H	CSSCCC#N	CS[S] + [CH2]CC#N	249.9
methoxy	COCSSCCC#N	COCS[S] + [CH2]CC#N	260.2
bromo	N#CCCSSCBr	[CH2]CC#N + [S]SCBr	257.2